Geometry, calculated (isolated molecules, Å, at the energy minimum):

CC(C)(C)[C@@H]1C(=O)N[C@H]1CN, C8H16N2O:

Rotational constants (GHz): 1.544, 0.822, 0.637

27
CC(C)(C)[C@@H]1C(=O)N[C@H]1CN
H -0.365 -1.059 -1.981
C -1.447 -0.297 2.015
H -0.737 -0.033 2.799
C 0.566 -0.496 -2.059
H 0.655 1.000 1.064
C 1.399 -1.036 0.755
H 0.639 -0.117 -3.079
H -0.529 2.467 -0.649
H 0.202 -2.669 1.540
C -0.674 -0.737 0.794
H 2.776 0.746 -0.988
O 2.582 -1.262 0.782
C 1.941 1.404 -1.225
H -2.650 -1.202 3.407
H 1.396 -1.183 -1.894
H 1.987 2.267 -0.558
H -2.020 0.604 1.765
H -1.509 1.121 -1.246
C -0.546 1.625 -1.344
N 0.301 -1.795 1.051
H 2.058 1.762 -2.249
C 0.612 0.667 -1.070
H -0.479 2.022 -2.357
N -2.264 -1.409 2.497
H -3.048 -1.566 1.878
H -1.358 -0.990 -0.020
C 0.514 0.167 0.371

CC(C)(C)[C@@H]1C(=O)N[C@H]1OC(F)(F)F, C8H12F3NO2:

Rotational constants (GHz): 1.177, 0.419, 0.357

26
CC(C)(C)[C@@H]1C(=O)N[C@H]1OC(F)(F)F
H -1.836 -0.409 2.499
C -0.486 2.659 2.224
H 1.936 0.861 -1.466
C 0.467 -0.407 0.440
C -0.280 -1.414 1.336
H 2.384 -1.593 -1.078
H -1.354 -1.894 -1.045
H 0.279 1.463 -1.575
H 1.489 -0.236 0.779
F -0.959 3.404 1.219
H 0.933 0.448 -2.860
C -0.985 -0.993 -1.535
F 0.268 3.422 2.988
H -1.687 -0.181 -1.340
C 0.429 -0.650 -1.068
O -0.271 -2.602 1.504
C 1.359 -1.823 -1.375
H 1.356 -2.032 -2.445
H -0.984 -1.171 -2.610
C 0.923 0.607 -1.781
H -1.177 1.140 0.386
N -1.057 -0.406 1.863
H 1.043 -2.719 -0.844
C -0.483 0.637 1.056
O 0.247 1.624 1.793
F -1.554 2.265 2.935

CC(C)(C)[C@@H]1C(=O)N[C@@H]1S(C)(=O)=O, C8H15NO3S:

Rotational constants (GHz): 1.049, 0.607, 0.476

28
CC(C)(C)[C@@H]1C(=O)N[C@@H]1S(C)(=O)=O
C 0.698 -0.192 -1.143
C 0.814 -1.264 -2.233
C -0.781 -1.815 0.414
H 1.048 -0.568 2.306
C -0.440 0.754 -1.515
H -1.355 -1.729 2.520
S -0.320 1.253 2.061
N -0.872 -1.364 1.715
H -1.404 0.241 -1.496
H -0.104 -1.845 -2.314
H 2.842 -0.092 -0.839
C 0.216 -0.413 1.617
H 1.014 -0.788 -3.192
H 2.218 1.066 -2.013
C 0.472 -0.952 0.164
H -2.623 0.749 2.105
C -1.994 1.402 1.510
H 1.971 1.350 -0.287
H 1.320 -1.635 0.274
H -0.284 1.117 -2.531
C 2.012 0.582 -1.057
O -1.434 -2.605 -0.208
O -0.355 1.239 3.496
H -2.075 1.177 0.453
H 1.634 -1.951 -2.019
H -2.241 2.445 1.696
H -0.466 1.623 -0.862
O 0.492 2.217 1.377

CC(C)(C)[C@@H]1C(=O)N[C@@H]1[Si](C)(C)C, C10H21NOSi:

Rotational constants (GHz): 0.984, 0.528, 0.426

34
CC(C)(C)[C@@H]1C(=O)N[C@@H]1[Si](C)(C)C
C -1.947 2.642 1.210
H 1.922 -1.869 -2.714
C 1.269 -1.219 -0.746
H -0.189 0.399 2.789
H -0.898 -1.090 2.157
H -2.812 2.650 1.875
C -2.961 0.098 -0.113
H 2.658 -2.755 -1.374
H 0.796 0.177 -2.305
H -3.240 0.658 -1.008
H -3.823 0.096 0.556
N 1.008 1.996 -0.141
C 1.849 -1.216 0.666
H -0.681 1.632 -1.381
C 0.028 -2.103 -0.809
C -0.133 1.145 -0.561
O 3.130 1.467 -1.015
H -2.769 -0.932 -0.411
H -1.909 0.084 2.994
H -0.710 -1.814 -0.061
H -0.444 -2.047 -1.792
H 0.298 -3.143 -0.622
H 3.192 -1.108 -1.746
H 1.031 2.967 0.128
H 2.003 -2.241 1.007
H -2.195 3.246 0.336
H 1.189 -0.721 1.375
C -1.069 -0.025 2.304
H -1.127 3.132 1.738
H 2.812 -0.705 0.685
C 0.936 0.199 -1.222
C 1.954 1.283 -0.828
C 2.327 -1.770 -1.705
Si -1.495 0.888 0.733

CC(C)(C)[C@@H]1CNC1=O, C7H13NO:

Rotational constants (GHz): 2.449, 1.392, 1.125

22
CC(C)(C)[C@@H]1CNC1=O
C 1.106 0.904 0.758
C -1.834 0.749 0.294
H -2.378 2.427 -0.966
H -0.001 1.330 -1.823
C 0.264 -1.322 1.493
C -0.839 -0.195 -0.411
H 1.298 1.584 -0.073
H 2.415 -1.306 -0.203
H 1.655 -0.476 -1.561
C 1.460 -1.102 -0.689
H 1.048 -2.050 -1.036
C -0.925 0.801 -1.598
H 1.200 -1.500 2.024
N -1.869 1.577 -0.793
H -1.353 0.392 -2.512
O -2.374 0.793 1.369
H 0.448 1.405 1.468
H -0.136 -2.287 1.179
H -1.299 -1.156 -0.643
C 0.504 -0.417 0.285
H -0.448 -0.867 2.181
H 2.058 0.718 1.256

CC(C)(C)[C@@H]1NC(=O)[C@@H]1Br, C7H12BrNO:

Rotational constants (GHz): 1.231, 0.785, 0.553

22
CC(C)(C)[C@@H]1NC(=O)[C@@H]1Br
C 1.665 -0.694 -1.033
H 2.174 -1.652 -1.007
H -0.998 -0.726 2.228
C -0.701 -0.019 0.188
H -2.172 0.480 1.694
C -0.908 1.293 -0.564
C 0.760 -0.475 0.223
H -0.539 0.981 2.118
H -1.952 1.595 -0.471
O 3.562 0.976 -0.811
C -1.122 0.188 1.646
H 0.813 -1.362 0.862
H -0.676 1.203 -1.621
N 1.736 0.550 0.621
H -1.408 -2.071 0.127
H -1.298 -1.305 -1.463
C -1.549 -1.135 -0.418
H 1.905 1.006 1.501
H -2.605 -0.871 -0.359
H -0.290 2.086 -0.144
C 2.548 0.434 -0.473
Br 1.058 -0.482 -2.843